# Computed electron affinities of radicals (isolated molecules, 298.15 K, ±0.5 kcal/mol)

radical	anion	electron affinity (kcal/mol)
COP([O])(=O)OCC(C)=O	COP(=O)([O-])OCC(C)=O	108.3
COP([O])(=O)OCC1CCC1	COP(=O)([O-])OCC1CCC1	99.8
COP([O])(=O)OCC=O	COP(=O)([O-])OCC=O	107.4
COP([O])(=O)OCCC#N	COP(=O)([O-])OCCC#N	109.8
COP([O])(=O)OCCC(C)=O	COP(=O)([O-])OCCC(C)=O	105.7
COP([O])(=O)OCCF	COP(=O)([O-])OCCF	104.3
COP([O])(=O)OCCN	COP(=O)([O-])OCCN	97.7
COP([O])(=O)OCCc1ccccc1	COP(=O)([O-])OCCc1ccccc1	102.1
COP([O])(=O)OCN	COP(=O)([O-])OCN	98.3
COP([O])(=O)OCNC(C)=O	COP(=O)([O-])OCNC(C)=O	104.7
COP([O])(=O)OCO	COP(=O)([O-])OCO	107.3
COP([O])(=O)OCOC(F)(F)F	COP(=O)([O-])OCOC(F)(F)F	110.3